**Calculated conformers of C=C(CO/C=C\B(O)O)C(N)=O (gas phase, atoms numbered as in the SMILES, hydrogens last, ±0.004 eV)**

{"conformer": "1", "shape": "C1-C2-C3-O4 123°; C2-C3-O4-C5 -66°; C3-O4-C5-C6 -176°; C5-C6-B7-O8 -175°; C6-B7-O8-H19 -179°", "delta_e_ev": 0.000}
{"conformer": "2", "shape": "C1-C2-C3-O4 122°; C2-C3-O4-C5 -65°; C3-O4-C5-C6 170°; C5-C6-B7-O8 -171°; C6-B7-O8-H19 1°", "delta_e_ev": 0.096}
{"conformer": "3", "shape": "C1-C2-C3-O4 114°; C2-C3-O4-C5 98°; C3-O4-C5-C6 -172°; C5-C6-B7-O8 179°; C6-B7-O8-H19 1°", "delta_e_ev": 0.113}
{"conformer": "4", "shape": "C1-C2-C3-O4 117°; C2-C3-O4-C5 173°; C3-O4-C5-C6 174°; C5-C6-B7-O8 175°; C6-B7-O8-H19 0°", "delta_e_ev": 0.128}